Bond dissociation enthalpy by substituent (computed, gas phase, 298.15 K, ±0.5 kcal/mol)

| substituent | molecule | product | bond dissociation enthalpy (kcal/mol) |
| --- | --- | --- | --- |
| H | PCCc1ccccc1 | [PH2] + [CH2]Cc1ccccc1 | 71.3 |
| nitro | O=[N+]([O-])PCCc1ccccc1 | O=[N+]([O-])[PH] + [CH2]Cc1ccccc1 | 77.9 |
| trimethylsilyl | C[Si](C)(C)PCCc1ccccc1 | C[Si](C)(C)[PH] + [CH2]Cc1ccccc1 | 71.2 |
| propargyl | C#CCPCCc1ccccc1 | C#CC[PH] + [CH2]Cc1ccccc1 | 75.1 |
| cyclobutyl | c1ccc(CCPC2CCC2)cc1 | [CH2]Cc1ccccc1 + [PH]C1CCC1 | 73.5 |
| phenyl | c1ccc(CCPc2ccccc2)cc1 | [CH2]Cc1ccccc1 + [PH]c1ccccc1 | 69.0 |

| substituent | molecule | product | bond dissociation enthalpy (kcal/mol) |
| --- | --- | --- | --- |
| chloro | C#CCNC(=O)NCCl | C#CCNC(=O)N[CH]Cl + [H] | 96.0 |
| acetamido | C#CCNC(=O)NCNC(C)=O | C#CCNC(=O)N[CH]NC(C)=O + [H] | 93.6 |
| aminomethyl | C#CCNC(=O)NCCN | C#CCNC(=O)N[CH]CN + [H] | 92.9 |
| hydroxy | C#CCNC(=O)NCO | C#CCNC(=O)N[CH]O + [H] | 95.4 |
| methylthio | C#CCNC(=O)NCSC | C#CCNC(=O)N[CH]SC + [H] | 92.2 |
| tert-butyl | C#CCNC(=O)NCC(C)(C)C | C#CCNC(=O)N[CH]C(C)(C)C + [H] | 94.3 |
| isopropyl | C#CCNC(=O)NCC(C)C | C#CCNC(=O)N[CH]C(C)C + [H] | 93.8 |
| fluoro | C#CCNC(=O)NCF | C#CCNC(=O)N[CH]F + [H] | 99.0 |
| cyclopropyl | C#CCNC(=O)NCC1CC1 | C#CCNC(=O)N[CH]C1CC1 + [H] | 93.0 |
| mercapto | C#CCNC(=O)NCS | C#CCNC(=O)N[CH]S + [H] | 92.8 |
| H | C#CCNC(=O)NC | C#CCNC(=O)N[CH2] + [H] | 93.7 |
| vinyl | C#CCNC(=O)NCC=C | C#CCNC(=O)N[CH]C=C + [H] | 79.2 |
| amino | C#CCNC(=O)NCN | C#CCNC(=O)N[CH]N + [H] | 92.2 |
| ethynyl | C#CCNC(=O)NCC#C | C#C[CH]NC(=O)NCC#C + [H] | 82.2 |
| benzyl | C#CCNC(=O)NCCc1ccccc1 | C#CCNC(=O)N[CH]Cc1ccccc1 + [H] | 94.5 |
| methoxycarbonyl | C#CCNC(=O)NCC(=O)OC | C#CCNC(=O)N[CH]C(=O)OC + [H] | 83.6 |
| acetoxy | C#CCNC(=O)NCOC(C)=O | C#CCNC(=O)N[CH]OC(C)=O + [H] | 99.3 |
| formyl | C#CCNC(=O)NCC=O | C#CCNC(=O)N[CH]C=O + [H] | 78.6 |
| methyl | C#CCNC(=O)NCC | C#CCNC(=O)N[CH]C + [H] | 92.8 |
| methylsulfonyl | C#CCNC(=O)NCS(C)(=O)=O | C#CCNC(=O)N[CH]S(C)(=O)=O + [H] | 93.4 |

| substituent | molecule | product | bond dissociation enthalpy (kcal/mol) |
| --- | --- | --- | --- |
| cyclobutyl | FC(F)COCOCC1CCC1 | [O]COCC(F)F + [CH2]C1CCC1 | 84.9 |
| methylsulfonyl | CS(=O)(=O)COCOCC(F)F | [CH2]S(C)(=O)=O + [O]COCC(F)F | 84.5 |
| mercapto | FC(F)COCOCS | [O]COCC(F)F + [CH2]S | 79.5 |
| vinyl | C=CCOCOCC(F)F | [CH2]C=C + [O]COCC(F)F | 70.1 |
| phenoxy | FC(F)COCOCOc1ccccc1 | [O]COCC(F)F + [CH2]Oc1ccccc1 | 87.8 |
| 4-aminophenyl | Nc1ccc(COCOCC(F)F)cc1 | [CH2]c1ccc(N)cc1 + [O]COCC(F)F | 73.3 |
| H | COCOCC(F)F | [CH3] + [O]COCC(F)F | 83.3 |